Computed forces (±0.009 eV/Å), one bond to hydrogen stretched or pressed. Atoms in the order of the SMILES, hydrogens last

molecule   bond    relaxed length (Å)  length (Å)  force on H, away from its neighbour (eV/Å)  energy above the relaxed shape (eV)
CC(=O)OCP  P6–H13  1.41                1.83        -3.35                                       1.00